# Computed conformers of C=CO[C@H](CCO)c1ncc(NC)c2c(NN)cccc12 (gas phase, atoms numbered as in the SMILES, hydrogens last, from a machine-learned potential, ±0.004 eV)

| conformer | shape | ΔE (eV) |
| --- | --- | --- |
| 1 | C1-C2-O3-C4 1°; C2-O3-C4-C5 -83°; O3-C4-C5-C6 -177°; C4-C5-C6-O7 -51°; C5-C6-O7-H30 75°; hydrogen bond O7-H···N9 2.14 Å | 0.000 |
| 2 | C1-C2-O3-C4 -171°; C2-O3-C4-C5 -173°; O3-C4-C5-C6 55°; C4-C5-C6-O7 -76°; C5-C6-O7-H30 53° | 0.066 |
| 3 | C1-C2-O3-C4 165°; C2-O3-C4-C5 -77°; O3-C4-C5-C6 -176°; C4-C5-C6-O7 -52°; C5-C6-O7-H30 74°; hydrogen bond O7-H···N9 2.14 Å | 0.083 |
| 4 | C1-C2-O3-C4 164°; C2-O3-C4-C5 -78°; O3-C4-C5-C6 -176°; C4-C5-C6-O7 -52°; C5-C6-O7-H30 74°; hydrogen bond O7-H···N9 2.14 Å | 0.125 |
| 5 | C1-C2-O3-C4 161°; C2-O3-C4-C5 -81°; O3-C4-C5-C6 161°; C4-C5-C6-O7 -67°; C5-C6-O7-H30 -67° | 0.297 |